Deprotonation enthalpies of COC1CC(=O)N(C)C1 (computed, gas phase, 298.15 K, ±2 kJ/mol):

ion formed: atom; deprotonation enthalpy (kJ/mol)
COC1[CH-]C(=O)N(C)C1: C; 1545